Bonds broken and formed, calculated (isolated molecules, 298.15 K, bond dissociation enthalpies in kJ/mol, ±2 kJ/mol):

C[Si](C)(C)COC=O + C → CC[Si](C)(C)C + O=CO; broken C-O in C[Si](C)(C)COC=O 360.6, C-H in C 438.0; formed C-C in CC[Si](C)(C)C 360.8, O-H in O=CO 468.6; ΔH 798.6 - 829.4 = -30.8 kJ/mol

Cc1ccc(C(CS(C)=O)N=O)cc1 + C → CC + CS(=O)CC(N=O)c1ccccc1; broken C-C in Cc1ccc(C(CS(C)=O)N=O)cc1 430.9, C-H in C 438.0; formed C-C in CC 376.5, C-H in CS(=O)CC(N=O)c1ccccc1 472.6; ΔH 868.9 - 849.1 = 19.8 kJ/mol